## Conformers of CC#C/C=C(\O)CCN, calculated (gas phase, atoms numbered as in the SMILES, hydrogens last, ±0.1 kcal/mol)

conformer,shape,relative energy (kcal/mol)
1,C4-C5-O6-H14 0°; C4-C5-C7-C8 110°; C5-C7-C8-N9 -66°; C7-C8-N9-H19 62°,0.00
2,C4-C5-O6-H14 -169°; C4-C5-C7-C8 131°; C5-C7-C8-N9 68°; C7-C8-N9-H19 74°; hydrogen bond O6-H···N9 1.86 Å,0.54
3,C4-C5-O6-H14 0°; C4-C5-C7-C8 111°; C5-C7-C8-N9 71°; C7-C8-N9-H19 -53°,0.95
4,C4-C5-O6-H14 0°; C4-C5-C7-C8 117°; C5-C7-C8-N9 180°; C7-C8-N9-H19 69°,0.99
5,C4-C5-O6-H14 0°; C4-C5-C7-C8 -13°; C5-C7-C8-N9 -70°; C7-C8-N9-H19 63°,1.29